**Computed conformers (gas phase, atoms numbered as in the SMILES, hydrogens last, from a machine-learned potential, ±0.4 kJ/mol)**

CS(=O)(=O)C[C@@H](O)[C@@H](O)[SiH3]

conformer,shape,relative energy (kJ/mol)
1,C1-S2-C5-C6 -170°; S2-C5-C6-O7 71°; C5-C6-O7-H17 -51°; C5-C6-C8-O9 -60°; C6-C8-O9-H19 -54°; hydrogen bond O7-H···O4 1.97 Å,0.0
2,C1-S2-C5-C6 164°; S2-C5-C6-O7 -74°; C5-C6-O7-H17 59°; C5-C6-C8-O9 48°; C6-C8-O9-H19 -87°; hydrogen bond O7-H···O4 2.10 Å; hydrogen bond O9-H···O3 2.04 Å,1.3
3,C1-S2-C5-C6 76°; S2-C5-C6-O7 70°; C5-C6-O7-H17 -55°; C5-C6-C8-O9 65°; C6-C8-O9-H19 173°; hydrogen bond O7-H···O4 2.00 Å,2.6
4,C1-S2-C5-C6 76°; S2-C5-C6-O7 -58°; C5-C6-O7-H17 113°; C5-C6-C8-O9 -89°; C6-C8-O9-H19 68°; hydrogen bond O7-H···O9 2.00 Å; hydrogen bond O9-H···O4 1.83 Å,3.9
5,C1-S2-C5-C6 -166°; S2-C5-C6-O7 75°; C5-C6-O7-H17 -60°; C5-C6-C8-O9 173°; C6-C8-O9-H19 52°; hydrogen bond O7-H···O4 2.04 Å,5.0

CS(=O)(=O)C[C@@H](O)[C@H](O)[SiH3]

conformer,shape,relative energy (kJ/mol)
1,C1-S2-C5-C6 -169°; S2-C5-C6-O7 72°; C5-C6-O7-H17 -53°; C5-C6-C8-O9 -54°; C6-C8-O9-H19 -61°; hydrogen bond O7-H···O4 1.98 Å,0.0
2,C1-S2-C5-C6 77°; S2-C5-C6-O7 70°; C5-C6-O7-H17 -58°; C5-C6-C8-O9 -173°; C6-C8-O9-H19 44°; hydrogen bond O7-H···O4 1.98 Å; hydrogen bond O9-H···O7 2.13 Å,2.7
3,C1-S2-C5-C6 68°; S2-C5-C6-O7 -67°; C5-C6-O7-H17 111°; C5-C6-C8-O9 -88°; C6-C8-O9-H19 78°; hydrogen bond O7-H···O9 2.02 Å; hydrogen bond O9-H···O3 1.85 Å,3.5
4,C1-S2-C5-C6 -165°; S2-C5-C6-O7 75°; C5-C6-O7-H17 -61°; C5-C6-C8-O9 -172°; C6-C8-O9-H19 43°; hydrogen bond O7-H···O4 2.03 Å; hydrogen bond O9-H···O7 2.12 Å,3.9
5,C1-S2-C5-C6 162°; S2-C5-C6-O7 -69°; C5-C6-O7-H17 52°; C5-C6-C8-O9 -179°; C6-C8-O9-H19 44°; hydrogen bond O7-H···O3 1.98 Å; hydrogen bond O9-H···O7 2.20 Å,6.9

CS(=O)(=O)C[C@@H](O)[C@@H](O)c1ccco1

conformer,shape,relative energy (kJ/mol)
1,C1-S2-C5-C6 76°; S2-C5-C6-O7 -54°; C5-C6-O7-H21 109°; C5-C6-C8-O9 -87°; C6-C8-O9-H23 63°; hydrogen bond O7-H···O9 2.03 Å; hydrogen bond O9-H···O3 1.79 Å,0.0
2,C1-S2-C5-C6 -170°; S2-C5-C6-O7 70°; C5-C6-O7-H21 -50°; C5-C6-C8-O9 -60°; C6-C8-O9-H23 -50°; hydrogen bond O7-H···O4 1.96 Å; hydrogen bond O9-H···O7 2.24 Å,2.3
3,C1-S2-C5-C6 169°; S2-C5-C6-O7 -64°; C5-C6-O7-H21 68°; C5-C6-C8-O9 -73°; C6-C8-O9-H23 74°; hydrogen bond O7-H···O4 2.28 Å; hydrogen bond O9-H···O3 1.91 Å,5.8
4,C1-S2-C5-C6 -169°; S2-C5-C6-O7 80°; C5-C6-O7-H21 -58°; C5-C6-C8-O9 -46°; C6-C8-O9-H23 178°; hydrogen bond O7-H···O3 2.11 Å,7.5
5,C1-S2-C5-C6 -73°; S2-C5-C6-O7 76°; C5-C6-O7-H21 176°; C5-C6-C8-O9 58°; C6-C8-O9-H23 78°,8.1

CS(=O)(=O)C[C@@H](O)[C@H](O)c1ccco1

conformer,shape,relative energy (kJ/mol)
1,C1-S2-C5-C6 77°; S2-C5-C6-O7 71°; C5-C6-O7-H21 -58°; C5-C6-C8-O9 -175°; C6-C8-O9-H23 42°; hydrogen bond O7-H···O3 1.97 Å; hydrogen bond O9-H···O7 2.11 Å,0.0
2,C1-S2-C5-C6 75°; S2-C5-C6-O7 -61°; C5-C6-O7-H21 116°; C5-C6-C8-O9 -94°; C6-C8-O9-H23 74°; hydrogen bond O7-H···O9 1.98 Å; hydrogen bond O9-H···O3 1.83 Å,3.7
3,C1-S2-C5-C6 -63°; S2-C5-C6-O7 89°; C5-C6-O7-H21 167°; C5-C6-C8-O9 -168°; C6-C8-O9-H23 -176°; hydrogen bond O7-H···O9 2.10 Å,4.5
4,C1-S2-C5-C6 -92°; S2-C5-C6-O7 -59°; C5-C6-O7-H21 50°; C5-C6-C8-O9 -177°; C6-C8-O9-H23 38°; hydrogen bond O7-H···O4 1.90 Å; hydrogen bond O9-H···O7 2.10 Å,5.3

C[S@@](=O)[C@@H](O)[C@@H](O)CB(O)O

conformer,shape,relative energy (kJ/mol)
1,C1-S2-C4-O5 -75°; S2-C4-O5-H16 -31°; S2-C4-C6-O7 55°; C4-C6-O7-H18 172°; C4-C6-C8-B9 72°; hydrogen bond O5-H···O3 1.91 Å,0.0
2,C1-S2-C4-O5 -75°; S2-C4-O5-H16 -32°; S2-C4-C6-O7 46°; C4-C6-O7-H18 153°; C4-C6-C8-B9 62°; hydrogen bond O5-H···O3 1.93 Å,4.8
3,C1-S2-C4-O5 62°; S2-C4-O5-H16 87°; S2-C4-C6-O7 166°; C4-C6-O7-H18 -62°; C4-C6-C8-B9 178°; hydrogen bond O11-H···O7 1.95 Å,6.9